Distorted molecules, calculated positions (nm), relaxed positions (nm), forces (kJ/mol/nm, ±9) and work on the way back, half of force times distance (kJ/mol). Atoms in the order of the SMILES, hydrogens last

## C=C(C)c1cc(-c2ccc(Cl)cc2)on1

Positions:
C1 0.1873 -0.2834 0.1738
C2 0.0638 -0.2556 0.1943
C3 -0.0083 -0.3376 0.2882
C4 0.0163 -0.1504 0.1237
C5 0.0797 -0.0665 0.0286
C6 -0.0366 0.0122 0.0011
C7 -0.0313 0.1399 -0.1036
C8 -0.1656 0.1968 -0.1167
C9 -0.1821 0.3187 -0.1987
C10 -0.0683 0.3420 -0.2937
Cl11 -0.0762 0.4770 -0.4056
C12 0.0576 0.2836 -0.2649
C13 0.0801 0.1875 -0.1947
O14 -0.1433 -0.0020 0.0628
N15 -0.1164 -0.1077 0.1408
H16 0.2579 -0.2429 0.1212
H17 0.2553 -0.3656 0.2426
H18 -0.0998 -0.3731 0.2339
H19 -0.0502 -0.2713 0.3768
H20 0.0462 -0.4026 0.3565
H21 0.1681 -0.0597 -0.0087
H22 -0.2583 0.1746 -0.0488
H23 -0.2672 0.3633 -0.2154
H24 0.1511 0.3059 -0.3201
H25 0.1595 0.1267 -0.1723

Relaxed positions:
C1 0.1993 -0.2888 0.1811
C2 0.0708 -0.2565 0.1995
C3 -0.0183 -0.3296 0.2954
C4 0.0107 -0.1455 0.1248
C5 0.0692 -0.0595 0.0274
C6 -0.0320 0.0239 -0.0081
C7 -0.0424 0.1348 -0.1021
C8 -0.1628 0.2038 -0.1176
C9 -0.1725 0.3092 -0.2074
C10 -0.0613 0.3456 -0.2820
Cl11 -0.0730 0.4766 -0.3941
C12 0.0595 0.2782 -0.2682
C13 0.0683 0.1730 -0.1782
O14 -0.1432 -0.0078 0.0613
N15 -0.1156 -0.1150 0.1451
H16 0.2623 -0.2352 0.1116
H17 0.2439 -0.3705 0.2358
H18 -0.1042 -0.3716 0.2433
H19 -0.0576 -0.2615 0.3707
H20 0.0364 -0.4096 0.3446
H21 0.1699 -0.0602 -0.0098
H22 -0.2488 0.1747 -0.0592
H23 -0.2654 0.3628 -0.2196
H24 0.1449 0.3080 -0.3271
H25 0.1622 0.1205 -0.1673

Forces:
C1 3581 -5559 4622
C2 693 -2172 1920
C3 -3647 1377 2957
C4 -4684 4418 -1939
C5 -9206 603 2509
C6 7621 5411 -6794
C7 -3279 -1225 482
C8 669 2212 404
C9 7537 -4667 -1570
C10 -2133 938 3089
Cl11 17 -659 397
C12 191 7847 -8165
C13 -3663 -9417 10123
O14 -937 -1108 1047
N15 1152 -3901 2947
H16 2956 2868 -3440
H17 -2528 1785 -1662
H18 766 -421 992
H19 218 -611 -1897
H20 309 -692 -1230
H21 4987 343 -2193
H22 2133 -56 -1251
H23 -4271 2264 -564
H24 -1040 910 -432
H25 2556 -485 -353

Work:
C1 53.4
C2 8.4
C3 34.4
C4 22.9
C5 48.9
C6 80.4
C7 21.7
C8 8.5
C9 65.2
C10 12.3
Cl11 2.4
C12 -7.5
C13 173.4
O14 2.4
N15 21.0
H16 34.1
H17 15.7
H18 2.7
H19 2.0
H20 8.2
H21 5.6
H22 16.6
H23 -3.2
H24 5.7
H25 4.1

Sum of the work: 639.2 kJ/mol. Energy above the relaxed shape: 644.5 kJ/mol

## C=CCCO[SiH2]c1ccco1

Positions:
C1 -0.1146 -0.1273 0.1523
C2 0.0049 -0.1846 0.1401
C3 0.0816 -0.1930 0.0119
C4 0.2177 -0.1253 0.0208
O5 0.2080 0.0117 0.0561
Si6 0.1624 0.1314 -0.0448
C7 -0.0206 0.1470 -0.0689
C8 -0.1134 0.2286 -0.0110
C9 -0.2406 0.1946 -0.0662
C10 -0.2038 0.1058 -0.1415
O11 -0.0847 0.0639 -0.1582
H12 -0.1644 -0.0823 0.0674
H13 -0.1654 -0.1233 0.2476
H14 0.0528 -0.2271 0.2278
H15 0.0233 -0.1489 -0.0691
H16 0.0994 -0.2977 -0.0142
H17 0.2704 -0.1357 -0.0744
H18 0.2781 -0.1729 0.0981
H19 0.2061 0.2570 0.0177
H20 0.2243 0.1093 -0.1773
H21 -0.0927 0.3040 0.0630
H22 -0.3362 0.2385 -0.0440
H23 -0.2800 0.0376 -0.2201

Relaxed positions:
C1 -0.1146 -0.1273 0.1523
C2 0.0049 -0.1846 0.1401
C3 0.0816 -0.1930 0.0119
C4 0.2177 -0.1253 0.0208
O5 0.2080 0.0117 0.0561
Si6 0.1624 0.1314 -0.0448
C7 -0.0206 0.1470 -0.0689
C8 -0.1134 0.2286 -0.0110
C9 -0.2406 0.1946 -0.0662
C10 -0.2166 0.0944 -0.1545
O11 -0.0847 0.0639 -0.1582
H12 -0.1644 -0.0823 0.0674
H13 -0.1654 -0.1233 0.2476
H14 0.0528 -0.2271 0.2278
H15 0.0233 -0.1489 -0.0691
H16 0.0994 -0.2977 -0.0142
H17 0.2704 -0.1357 -0.0744
H18 0.2781 -0.1729 0.0981
H19 0.2061 0.2570 0.0177
H20 0.2243 0.1093 -0.1773
H21 -0.0927 0.3040 0.0630
H22 -0.3362 0.2385 -0.0440
H23 -0.2800 0.0376 -0.2201

Forces:
C1 13 8 6
C2 -10 12 -8
C3 16 10 23
C4 -4 13 38
O5 18 -43 0
Si6 -53 109 68
C7 1872 667 947
C8 1114 745 895
C9 -1118 6286 5622
C10 -6506 -10063 -10595
O11 2519 490 938
H12 -4 -15 3
H13 -5 -3 -4
H14 -4 -4 -1
H15 -9 -4 -13
H16 -1 -11 -8
H17 10 -3 -17
H18 -7 -1 -14
H19 30 2 2
H20 -8 -8 -6
H21 130 -5 15
H22 66 -230 -201
H23 1939 2048 2309

Work:
C1 0.0
C2 0.0
C3 0.0
C4 0.0
O5 0.0
Si6 0.0
C7 0.0
C8 0.0
C9 0.0
C10 167.9
O11 0.0
H12 0.0
H13 0.0
H14 0.0
H15 0.0
H16 0.0
H17 0.0
H18 0.0
H19 0.0
H20 0.0
H21 0.0
H22 0.0
H23 0.0

Sum of the work: 167.9 kJ/mol. Energy above the relaxed shape: 174.2 kJ/mol

## O=C(CBr)C(=O)CCc1ccccc1

Positions:
O1 0.2218 0.2651 0.0853
C2 0.1954 0.2016 -0.0120
C3 0.2963 0.1273 -0.0949
Br4 0.2725 -0.0607 -0.0513
C5 0.0500 0.1807 -0.0510
O6 0.0204 0.1696 -0.1675
C7 -0.0554 0.1937 0.0566
C8 -0.1741 0.0994 0.0233
C9 -0.1367 -0.0416 0.0196
C10 -0.1021 -0.1120 0.1414
C11 -0.0618 -0.2447 0.1389
C12 -0.0466 -0.3089 0.0198
C13 -0.0764 -0.2446 -0.0959
C14 -0.1241 -0.1158 -0.0946
H15 0.3956 0.1576 -0.0655
H16 0.2778 0.1402 -0.2042
H17 -0.0872 0.2937 0.0642
H18 -0.0117 0.1651 0.1527
H19 -0.2524 0.1184 0.1025
H20 -0.2176 0.1339 -0.0703
H21 -0.1143 -0.0554 0.2349
H22 -0.0388 -0.2896 0.2307
H23 -0.0114 -0.4119 0.0188
H24 -0.0681 -0.2960 -0.1898
H25 -0.1463 -0.0617 -0.1911

Relaxed positions:
O1 0.2231 0.2695 0.0839
C2 0.1944 0.1999 -0.0105
C3 0.2959 0.1283 -0.0950
Br4 0.2730 -0.0606 -0.0549
C5 0.0479 0.1827 -0.0520
O6 0.0224 0.1691 -0.1696
C7 -0.0563 0.1910 0.0565
C8 -0.1759 0.1011 0.0253
C9 -0.1356 -0.0440 0.0232
C10 -0.1052 -0.1103 0.1423
C11 -0.0614 -0.2421 0.1411
C12 -0.0476 -0.3100 0.0204
C13 -0.0784 -0.2451 -0.0987
C14 -0.1220 -0.1129 -0.0971
H15 0.3965 0.1570 -0.0673
H16 0.2761 0.1401 -0.2010
H17 -0.0866 0.2958 0.0642
H18 -0.0104 0.1648 0.1518
H19 -0.2525 0.1177 0.1012
H20 -0.2180 0.1295 -0.0709
H21 -0.1159 -0.0581 0.2365
H22 -0.0383 -0.2920 0.2343
H23 -0.0136 -0.4125 0.0193
H24 -0.0679 -0.2970 -0.1929
H25 -0.1438 -0.0620 -0.1900

Forces:
O1 432 892 893
C2 -317 -1359 -575
C3 -106 366 -912
Br4 -15 128 -59
C5 -673 820 9
O6 194 -224 -366
C7 421 -2240 113
C8 -977 1941 922
C9 915 -2095 2235
C10 -804 1410 -795
C11 -252 1778 519
C12 521 -1636 -33
C13 -310 -272 -1044
C14 -380 1763 -2230
H15 203 -74 -43
H16 152 -205 906
H17 -363 1311 0
H18 -25 132 -70
H19 695 -282 -709
H20 -5 -206 -122
H21 180 -497 -283
H22 265 -738 998
H23 -80 218 -68
H24 103 -104 -238
H25 223 -826 953

Work:
O1 1.6
C2 0.9
C3 0.2
Br4 0.1
C5 1.5
O6 0.6
C7 2.8
C8 3.5
C9 7.0
C10 2.1
C11 2.8
C12 0.6
C13 1.8
C14 4.9
H15 0.2
H16 1.3
H17 1.3
H18 0.0
H19 0.5
H20 0.5
H21 0.3
H22 2.7
H23 0.0
H24 0.4
H25 0.9

Sum of the work: 38.8 kJ/mol. Energy above the relaxed shape: 39.0 kJ/mol

## C=C/C=C(\CO)C(=O)C(C)C

Positions:
C1 -0.2466 0.2902 -0.0359
C2 -0.1451 0.2258 -0.0938
C3 -0.0917 0.1041 -0.0386
C4 0.0095 0.0305 -0.0960
C5 0.0734 0.0583 -0.2286
O6 0.2136 0.0853 -0.2099
C7 0.0649 -0.0933 -0.0250
O8 0.1557 -0.1496 -0.0772
C9 0.0076 -0.1340 0.1035
C10 0.0307 -0.2840 0.1299
C11 0.0775 -0.0565 0.2178
H12 -0.2855 0.3842 -0.0710
H13 -0.2869 0.2553 0.0624
H14 -0.1014 0.2681 -0.1886
H15 -0.1297 0.0712 0.0544
H16 0.0638 -0.0261 -0.2938
H17 0.0347 0.1465 -0.2740
H18 0.2523 0.0055 -0.1830
H19 -0.0987 -0.1165 0.1065
H20 -0.0150 -0.3433 0.0516
H21 0.1393 -0.3075 0.1244
H22 -0.0071 -0.3183 0.2228
H23 0.0604 0.0527 0.2090
H24 0.0405 -0.0811 0.3151
H25 0.1878 -0.0722 0.2161

Relaxed positions:
C1 -0.2456 0.2905 -0.0326
C2 -0.1460 0.2259 -0.0947
C3 -0.0882 0.1044 -0.0404
C4 0.0100 0.0299 -0.0953
C5 0.0761 0.0597 -0.2273
O6 0.2140 0.0882 -0.2128
C7 0.0633 -0.0909 -0.0267
O8 0.1557 -0.1518 -0.0788
C9 0.0091 -0.1356 0.1079
C10 0.0330 -0.2844 0.1286
C11 0.0777 -0.0535 0.2176
H12 -0.2876 0.3813 -0.0731
H13 -0.2869 0.2534 0.0603
H14 -0.1067 0.2656 -0.1872
H15 -0.1300 0.0734 0.0547
H16 0.0616 -0.0260 -0.2938
H17 0.0315 0.1465 -0.2747
H18 0.2538 0.0065 -0.1812
H19 -0.0982 -0.1161 0.1111
H20 -0.0158 -0.3436 0.0514
H21 0.1394 -0.3066 0.1255
H22 -0.0062 -0.3149 0.2255
H23 0.0619 0.0534 0.2046
H24 0.0393 -0.0825 0.3154
H25 0.1850 -0.0724 0.2162

Forces:
C1 -431 36 1482
C2 237 568 -1228
C3 1834 -558 -1594
C4 -1060 -185 1050
C5 1276 197 1024
O6 -1032 1723 -727
C7 -1716 2476 -858
O8 1872 -1455 -808
C9 335 -1300 2287
C10 1151 138 -1403
C11 566 1260 -760
H12 -28 17 -222
H13 284 191 -1008
H14 -489 -582 1109
H15 -447 -112 782
H16 -300 -487 -432
H17 -391 408 -381
H18 719 -1641 569
H19 -297 226 -25
H20 -158 -139 -164
H21 -661 238 139
H22 -389 10 913
H23 180 -451 -135
H24 -275 -550 454
H25 -780 -30 -61

Work:
C1 2.2
C2 0.5
C3 4.6
C4 0.2
C5 2.5
O6 3.3
C7 5.1
O8 2.2
C9 6.3
C10 2.2
C11 2.0
H12 0.2
H13 0.9
H14 2.8
H15 0.1
H16 0.3
H17 0.8
H18 0.2
H19 -0.1
H20 0.1
H21 0.2
H22 1.1
H23 0.3
H24 0.6
H25 1.1

Sum of the work: 39.7 kJ/mol. Energy above the relaxed shape: 39.5 kJ/mol